**Vibrations, computed (gas phase, harmonic)**

**C#CC[C@@H]1CC[C@H]1C(C)=O, C9H12O**

Frequencies (harmonic, cm-1): 31, 57, 97, 103, 132, 166, 228, 265, 337, 369, 412, 508, 583, 611, 641, 650, 660, 754, 791, 884, 903, 917, 948, 964, 973, 1026, 1066, 1091, 1110, 1151, 1203, 1221, 1232, 1248, 1264, 1268, 1295, 1329, 1368, 1393, 1418, 1473, 1477, 1484, 1488, 1509, 1764, 2171, 3042, 3042, 3050, 3061, 3067, 3082, 3084, 3112, 3122, 3135, 3162, 3461
Zero-point energy: 116.4 kcal/mol
Entropy at 298.15 K (vibrations below 60 cm^-1 counted as 60): 431.2 J/(mol K)
Rotational constants (GHz): 2.008, 0.869, 0.800

**C#CC[C@@H]1CC[C@@H]1C=O, C8H10O**

Frequencies (harmonic, cm-1): 60, 82, 96, 148, 228, 276, 320, 344, 413, 506, 606, 649, 651, 706, 769, 797, 896, 900, 950, 965, 985, 998, 1052, 1093, 1122, 1143, 1192, 1219, 1256, 1264, 1273, 1296, 1320, 1370, 1394, 1419, 1478, 1486, 1501, 1765, 2174, 2944, 3037, 3067, 3070, 3078, 3084, 3089, 3129, 3150, 3464
Zero-point energy: 99.0 kcal/mol
Entropy at 298.15 K (vibrations below 60 cm^-1 counted as 60): 395.9 J/(mol K)
Rotational constants (GHz): 2.569, 1.230, 0.997